Distorted molecules, calculated positions (bohr), relaxed positions (bohr), forces (hartree/bohr, ±0.00018) and work on the way back, half of force times distance (hartree). Atoms in the order of the SMILES, hydrogens last

C=CCCOC(=O)COC(C)=O:

{"atoms": ["C", "C", "C", "C", "O", "C", "O", "C", "O", "C", "C", "O", "H", "H", "H", "H", "H", "H", "H", "H", "H", "H", "H", "H"],
 "positions": [[-1.2, 6.511, 4.408], [-0.739, 4.452, 2.965], [-2.462, 3.839, 0.72], [-3.993, 1.284, 1.017], [-2.569, -0.82, 1.653], [-1.32, -1.814, -0.461], [-1.619, -1.277, -2.512], [0.246, -4.022, 0.257], [1.847, -5.015, -1.598], [3.656, -3.291, -2.34], [4.92, -4.227, -4.552], [4.078, -1.466, -1.304], [0.023, 6.747, 6.113], [-2.347, 7.799, 3.856], [0.523, 3.062, 3.528], [-1.175, 3.76, -0.91], [-3.693, 5.385, 0.397], [-5.3, 1.528, 2.637], [-4.887, 0.88, -0.613], [1.292, -3.572, 1.948], [-1.083, -5.636, 0.73], [3.802, -4.195, -6.271], [6.692, -3.144, -4.943], [5.515, -6.233, -4.312]],
 "relaxed_positions": [[-1.143, 6.391, 4.431], [-0.86, 4.322, 3.027], [-2.403, 3.746, 0.727], [-3.988, 1.371, 1.026], [-2.415, -0.8, 1.519], [-1.371, -1.873, -0.516], [-1.687, -1.212, -2.663], [0.225, -4.105, 0.293], [1.757, -4.966, -1.721], [3.624, -3.338, -2.363], [5.023, -4.251, -4.641], [4.032, -1.422, -1.213], [0.01, 6.723, 6.083], [-2.531, 7.815, 3.953], [0.558, 2.937, 3.547], [-1.184, 3.505, -0.918], [-3.684, 5.314, 0.331], [-5.215, 1.499, 2.668], [-5.101, 1.013, -0.665], [1.355, -3.573, 1.924], [-1.01, -5.671, 0.789], [3.8, -4.047, -6.282], [6.719, -3.132, -4.898], [5.488, -6.243, -4.442]],
 "forces": [[0.1084, -0.1019, 0.0392], [-0.0594, 0.0287, -0.0026], [0.0371, -0.029, 0.0076], [0.0143, 0.0579, 0.0611], [0.043, -0.0233, -0.0186], [0.0033, -0.0397, 0.1149], [-0.0234, 0.0507, -0.1193], [-0.0118, -0.0411, 0.0394], [-0.0042, 0.0155, -0.009], [-0.0354, -0.1049, -0.0436], [0.0545, -0.0254, -0.0406], [0.0193, 0.115, 0.0689], [-0.016, 0.0046, -0.0166], [-0.0786, 0.0853, -0.0299], [0.025, -0.0222, 0.0089], [-0.0086, -0.0067, -0.0021], [-0.0177, 0.0121, -0.002], [0.0037, -0.0008, -0.0133], [-0.0387, -0.0063, -0.0554], [0.0036, 0.0004, 0.0071], [0.0139, 0.0211, -0.0034], [-0.0072, 0.0026, 0.0026], [-0.0177, -0.006, 0.0058], [-0.0074, 0.0135, 0.0009]],
 "work": [[0.0097], [0.0016], [0.0025], [0.0028], [0.0043], [-0.0021], [0.0115], [0.0025], [0.0011], [0.0035], [0.0049], [0.0052], [0.0003], [0.0065], [0.0019], [0.0009], [-0.0004], [0.0], [0.0052], [0.0], [0.0], [0.0002], [-0.0001], [0.0]]}

Sum of the work: 0.0620 hartree. Energy above the relaxed shape: 0.0594 hartree

C=CCC(=O)OC(=O)Cc1ccc(OC)cc1:

{"atoms": ["C", "C", "C", "C", "O", "O", "C", "O", "C", "C", "C", "C", "C", "O", "C", "C", "C", "H", "H", "H", "H", "H", "H", "H", "H", "H", "H", "H", "H", "H", "H"],
 "positions": [[4.738, 2.799, 3.092], [4.977, 0.322, 3.26], [4.217, -1.53, 1.262], [2.438, -3.447, 2.145], [1.685, -3.683, 4.36], [1.827, -5.051, 0.275], [-0.595, -6.173, 0.325], [-0.742, -8.359, -0.421], [-2.837, -4.568, 1.181], [-2.574, -1.949, 0.255], [-2.29, 0.058, 1.937], [-2.096, 2.492, 1.014], [-2.054, 2.995, -1.561], [-1.893, 5.496, -2.157], [-1.909, 6.043, -4.776], [-2.398, 0.99, -3.202], [-2.612, -1.406, -2.294], [3.988, 3.601, 1.394], [5.364, 4.034, 4.533], [5.902, -0.428, 4.962], [3.393, -0.634, -0.314], [6.025, -2.526, 0.49], [-2.826, -4.697, 3.244], [-4.393, -5.569, 0.482], [-2.335, -0.194, 3.931], [-1.887, 4.121, 2.335], [-1.72, 8.132, -4.942], [-0.403, 5.15, -5.766], [-3.804, 5.492, -5.685], [-2.44, 1.344, -5.178], [-2.782, -2.991, -3.701]],
 "relaxed_positions": [[4.773, 2.806, 3.049], [5.057, 0.316, 3.26], [4.275, -1.502, 1.245], [2.444, -3.459, 2.18], [1.668, -3.692, 4.292], [1.782, -5.062, 0.26], [-0.569, -6.244, 0.317], [-0.738, -8.339, -0.484], [-2.761, -4.62, 1.18], [-2.593, -1.933, 0.25], [-2.342, 0.089, 1.926], [-2.112, 2.545, 1.053], [-2.125, 3.034, -1.537], [-1.871, 5.497, -2.212], [-1.916, 6.047, -4.828], [-2.38, 1.042, -3.241], [-2.61, -1.416, -2.328], [3.921, 3.638, 1.386], [5.376, 4.07, 4.533], [5.878, -0.484, 4.954], [3.369, -0.525, -0.331], [5.895, -2.516, 0.46], [-2.807, -4.665, 3.236], [-4.452, -5.563, 0.485], [-2.286, -0.271, 3.939], [-1.908, 4.111, 2.347], [-1.715, 8.083, -4.982], [-0.354, 5.128, -5.812], [-3.702, 5.468, -5.681], [-2.397, 1.368, -5.252], [-2.794, -2.954, -3.666]],
 "forces": [[-0.0035, -0.0038, -0.0161], [0.0117, -0.0132, 0.0163], [0.0549, -0.0049, 0.0038], [-0.0154, -0.0139, 0.0678], [0.0129, 0.0037, -0.056], [-0.0232, -0.0076, -0.0049], [0.0061, -0.0545, -0.0108], [0.001, 0.0504, 0.0143], [0.0421, -0.0098, 0.012], [-0.0056, 0.0114, 0.0105], [-0.0063, 0.0079, -0.0144], [0.0102, 0.0221, 0.0211], [-0.0103, 0.0064, 0.0175], [0.0036, -0.0082, -0.0114], [-0.0406, 0.0233, -0.0059], [0.0077, 0.0257, -0.0122], [-0.0029, -0.0428, -0.0185], [-0.0064, 0.0072, -0.0053], [0.0049, 0.0092, 0.0119], [-0.0081, -0.0015, -0.0083], [-0.0102, 0.0141, -0.0212], [-0.0319, 0.0125, 0.0126], [-0.0021, 0.0039, -0.003], [-0.0267, -0.0107, -0.0109], [0.0018, -0.0063, 0.0116], [-0.0027, -0.0162, -0.0127], [-0.0006, -0.0173, 0.0021], [0.0134, -0.0091, -0.007], [0.027, 0.006, 0.0132], [-0.0007, -0.0012, -0.013], [0.0, 0.0171, 0.0169]],
 "work": [[0.0003], [0.0005], [0.0015], [0.0012], [0.0018], [0.0006], [0.0021], [0.0001], [0.0018], [0.0001], [0.0004], [0.0009], [0.0007], [0.0003], [0.0003], [0.001], [0.0005], [0.0004], [0.0002], [0.0002], [0.0011], [0.0019], [0.0001], [0.0007], [0.0003], [0.0], [0.0004], [0.0006], [0.0013], [0.0005], [0.0006]]}

Sum of the work: 0.0224 hartree. Energy above the relaxed shape: 0.0227 hartree